Computed electron affinities of radicals (isolated molecules, 298.15 K, ±0.5 kcal/mol)

{"radical": "[O]OC1CCCCC1", "anion": "[O-]OC1CCCCC1", "electron_affinity_kcal_per_mol": 29.2}
{"radical": "[O]CC1CCCC(S)C1", "anion": "[O-]CC1CCCC(S)C1", "electron_affinity_kcal_per_mol": 47.3}
{"radical": "[O]C1CCCC(O)C1", "anion": "[O-]C1CCCC(O)C1", "electron_affinity_kcal_per_mol": 48.1}
{"radical": "[O]CC1CCCC(F)C1", "anion": "[O-]CC1CCCC(F)C1", "electron_affinity_kcal_per_mol": 49.1}
{"radical": "[O]C1CCCC(CO)C1", "anion": "[O-]C1CCCC(CO)C1", "electron_affinity_kcal_per_mol": 49.3}
{"radical": "[O]C1CCCC(S)C1", "anion": "[O-]C1CCCC(S)C1", "electron_affinity_kcal_per_mol": 51.6}
{"radical": "OCC1CCCC([S])C1", "anion": "OCC1CCCC([S-])C1", "electron_affinity_kcal_per_mol": 56.7}
{"radical": "OC1CCCC([S])C1", "anion": "OC1CCCC([S-])C1", "electron_affinity_kcal_per_mol": 58.3}
{"radical": "[O]CC1CCCC(O)C1", "anion": "[O-]CC1CCCC(O)C1", "electron_affinity_kcal_per_mol": 59.0}